Enthalpies of homolysis, calculated (gas phase, 298.15 K, some bonds left out, ±1.8 kJ/mol)

[SiH3]C1CCN=N1

bond	radicals formed	enthalpy of homolysis (kJ/mol)
C-H	[SiH3]C1[CH]CN=N1 + hydrogen atom ([H])	402
Si-H	[SiH2]C1CCN=N1 + hydrogen atom ([H])	386
C-H	[SiH3]C1C[CH]N=N1 + hydrogen atom ([H])	354
C-H	[SiH3][C]1CCN=N1 + hydrogen atom ([H])	350
C-Si	[SiH3] + [CH]1CCN=N1	294

BrN1CCN=N1

bond	radicals formed	enthalpy of homolysis (kJ/mol)
C-H	BrN1C[CH]N=N1 + hydrogen atom ([H])	352
Br-N	bromine atom ([Br]) + C1CN=N[N]1	168

C#CC1CN=NN1

bond	radicals formed	enthalpy of homolysis (kJ/mol)
C-H	[C]#CC1CN=NN1 + hydrogen atom ([H])	558
C-C	[C]#C + [CH]1CN=NN1	478
N-H	C#CC1CN=N[N]1 + hydrogen atom ([H])	397
C-H	C#CC1[CH]N=NN1 + hydrogen atom ([H])	356
C-H	C#C[C]1CN=NN1 + hydrogen atom ([H])	337

C1CC(N2CCN=N2)C1

bond	radicals formed	enthalpy of homolysis (kJ/mol)
C-H	[CH]1CCC1N1CCN=N1 + hydrogen atom ([H])	422
C-H	[CH]1CC(N2CCN=N2)C1 + hydrogen atom ([H])	420
C-H	C1C[C](N2CCN=N2)C1 + hydrogen atom ([H])	391
C-H	[CH]1CN=NN1C1CCC1 + hydrogen atom ([H])	374
C-H	[CH]1CN(C2CCC2)N=N1 + hydrogen atom ([H])	343
C-N	[CH]1CCC1 + C1CN=N[N]1	339

C1CC1C1CN=NN1

bond	radicals formed	enthalpy of homolysis (kJ/mol)
C-H	[CH]1CC1C1CN=NN1 + hydrogen atom ([H])	457
C-H	C1C[C]1C1CN=NN1 + hydrogen atom ([H])	448
N-H	C1CC1C1CN=N[N]1 + hydrogen atom ([H])	394
C-C	[CH]1CC1 + [CH]1CN=NN1	382
C-H	C1N=NN[C]1C1CC1 + hydrogen atom ([H])	381
C-H	[CH]1N=NNC1C1CC1 + hydrogen atom ([H])	350

C1CNN=N1

bond	radicals formed	enthalpy of homolysis (kJ/mol)
N-H	C1CN=N[N]1 + hydrogen atom ([H])	385
C-H	[CH]1CN=NN1 + hydrogen atom ([H])	380
C-H	[CH]1CNN=N1 + hydrogen atom ([H])	346